**Calculated conformers of CCCOCC(N)=O (gas phase, atoms numbered as in the SMILES, hydrogens last, ±0.1 kcal/mol)**

conformer: shape | ΔE (kcal/mol)
1: C1-C2-C3-O4 -63°; C2-C3-O4-C5 -179°; C3-O4-C5-C6 -178°; O4-C5-C6-N7 2°; C5-C6-N7-H18 -2° | 0.00
2: C1-C2-C3-O4 -180°; C2-C3-O4-C5 178°; C3-O4-C5-C6 178°; O4-C5-C6-N7 -4°; C5-C6-N7-H18 2° | 0.07
3: C1-C2-C3-O4 -62°; C2-C3-O4-C5 175°; C3-O4-C5-C6 -83°; O4-C5-C6-N7 -16°; C5-C6-N7-H18 -175° | 0.26
4: C1-C2-C3-O4 -63°; C2-C3-O4-C5 -178°; C3-O4-C5-C6 83°; O4-C5-C6-N7 16°; C5-C6-N7-H18 5° | 0.56
5: C1-C2-C3-O4 179°; C2-C3-O4-C5 177°; C3-O4-C5-C6 -82°; O4-C5-C6-N7 -16°; C5-C6-N7-H18 -5° | 0.66